Calculated enthalpies of isomers of C7H15ClNP (gas phase, 298.15 K, ±0.8 kJ/mol):

isomer,relative enthalpy (kJ/mol)
CN(/C=C\CCl)CP(C)C,17.3
CN(/C=C/CCl)CP(C)C,0.0